Electron affinities of radicals, computed (gas phase, 298.15 K, machine-learned potential, ±0.019 eV)

{"radical": "FC(F)CC([S])=S", "anion": "FC(F)CC(=S)[S-]", "electron_affinity_ev": 3.115}